# Calculated heats of reaction (isolated molecules, 298.15 K, ±4 kJ/mol)

| reaction | reaction enthalpy (kJ/mol) | ΔG (kJ/mol) |
| --- | --- | --- |
| CP(C)C(Cl)C(N)(O)c1ccc(C#N)cc1 + hydrogen chloride (Cl) -> CP(C)CC(N)(O)c1ccc(C#N)cc1 + chlorine (ClCl) | 120 | 117 |
| CP(C)CC(N)(O)c1ccc(C(N)=O)cc1 -> CP(C)CC(N)(O)c1ccc(C#N)cc1 + water (O) | 73 | 25 |